Effects of one substituent, calculated (isolated molecules, 298.15 K, machine-learned potential, ±2 kJ/mol)

**Bond dissociation enthalpy**

| substituent | molecule | product | bond dissociation enthalpy (kJ/mol) |
| --- | --- | --- | --- |
| isopropyl | CC(=O)CNS(=O)(=O)c1cccc(C(C)C)c1 | CC(=O)C[N]S(=O)(=O)c1cccc(C(C)C)c1 + [H] | 436.4 |
| methoxycarbonyl | COC(=O)c1cccc(S(=O)(=O)NCC(C)=O)c1 | COC(=O)c1cccc(S(=O)(=O)[N]CC(C)=O)c1 + [H] | 443.6 |
| mercapto | CC(=O)CNS(=O)(=O)c1cccc(S)c1 | CC(=O)C[N]S(=O)(=O)c1cccc(S)c1 + [H] | 439.5 |
| acetamido | CC(=O)CNS(=O)(=O)c1cccc(NC(C)=O)c1 | CC(=O)C[N]S(=O)(=O)c1cccc(NC(C)=O)c1 + [H] | 448.6 |
| nitro | CC(=O)CNS(=O)(=O)c1cccc([N+](=O)[O-])c1 | CC(=O)C[N]S(=O)(=O)c1cccc([N+](=O)[O-])c1 + [H] | 444.0 |
| ethynyl | C#Cc1cccc(S(=O)(=O)NCC(C)=O)c1 | C#Cc1cccc(S(=O)(=O)[N]CC(C)=O)c1 + [H] | 442.9 |
| methylsulfonyl | CC(=O)CNS(=O)(=O)c1cccc(S(C)(=O)=O)c1 | CC(=O)C[N]S(=O)(=O)c1cccc(S(C)(=O)=O)c1 + [H] | 451.1 |
| aminomethyl | CC(=O)CNS(=O)(=O)c1cccc(CN)c1 | CC(=O)C[N]S(=O)(=O)c1cccc(CN)c1 + [H] | 443.5 |
| acetyl | CC(=O)CNS(=O)(=O)c1cccc(C(C)=O)c1 | CC(=O)C[N]S(=O)(=O)c1cccc(C(C)=O)c1 + [H] | 439.8 |
| tert-butyl | CC(=O)CNS(=O)(=O)c1cccc(C(C)(C)C)c1 | CC(=O)C[N]S(=O)(=O)c1cccc(C(C)(C)C)c1 + [H] | 440.1 |
| amino | CC(=O)CNS(=O)(=O)c1cccc(N)c1 | CC(=O)C[N]S(=O)(=O)c1cccc(N)c1 + [H] | 437.0 |
| dimethylamino | CC(=O)CNS(=O)(=O)c1cccc(N(C)C)c1 | CC(=O)C[N]S(=O)(=O)c1cccc(N(C)C)c1 + [H] | 440.3 |
| formyl | CC(=O)CNS(=O)(=O)c1cccc(C=O)c1 | CC(=O)C[N]S(=O)(=O)c1cccc(C=O)c1 + [H] | 438.6 |
| acetoxy | CC(=O)CNS(=O)(=O)c1cccc(OC(C)=O)c1 | CC(=O)C[N]S(=O)(=O)c1cccc(OC(C)=O)c1 + [H] | 446.4 |
| H | CC(=O)CNS(=O)(=O)c1ccccc1 | CC(=O)C[N]S(=O)(=O)c1ccccc1 + [H] | 439.7 |
| trifluoromethyl | CC(=O)CNS(=O)(=O)c1cccc(C(F)(F)F)c1 | CC(=O)C[N]S(=O)(=O)c1cccc(C(F)(F)F)c1 + [H] | 443.5 |
| chloro | CC(=O)CNS(=O)(=O)c1cccc(Cl)c1 | CC(=O)C[N]S(=O)(=O)c1cccc(Cl)c1 + [H] | 442.2 |
| methylthio | CSc1cccc(S(=O)(=O)NCC(C)=O)c1 | CSc1cccc(S(=O)(=O)[N]CC(C)=O)c1 + [H] | 433.3 |
| hydroxy | CC(=O)CNS(=O)(=O)c1cccc(O)c1 | CC(=O)C[N]S(=O)(=O)c1cccc(O)c1 + [H] | 434.8 |
| methyl | CC(=O)CNS(=O)(=O)c1cccc(C)c1 | CC(=O)C[N]S(=O)(=O)c1cccc(C)c1 + [H] | 436.3 |

| substituent | molecule | product | bond dissociation enthalpy (kJ/mol) |
| --- | --- | --- | --- |
| acetamido | CC(=O)NCOC(=O)NCC(F)(F)F | CC(=O)NCOC([NH])=O + [CH2]C(F)(F)F | 411.3 |
| hydroxymethyl | O=C(NCC(F)(F)F)OCCO | [NH]C(=O)OCCO + [CH2]C(F)(F)F | 409.7 |
| acetoxy | CC(=O)OCOC(=O)NCC(F)(F)F | CC(=O)OCOC([NH])=O + [CH2]C(F)(F)F | 411.7 |
| dimethylamino | CN(C)COC(=O)NCC(F)(F)F | CN(C)COC([NH])=O + [CH2]C(F)(F)F | 406.3 |
| nitro | O=C(NCC(F)(F)F)OC[N+](=O)[O-] | [NH]C(=O)OC[N+](=O)[O-] + [CH2]C(F)(F)F | 412.9 |
| cyano | N#CCOC(=O)NCC(F)(F)F | N#CCOC([NH])=O + [CH2]C(F)(F)F | 410.8 |
| methoxycarbonyl | COC(=O)COC(=O)NCC(F)(F)F | COC(=O)COC([NH])=O + [CH2]C(F)(F)F | 408.4 |
| amino | NCOC(=O)NCC(F)(F)F | [NH]C(=O)OCN + [CH2]C(F)(F)F | 401.2 |
| carboxy | O=C(O)COC(=O)NCC(F)(F)F | [NH]C(=O)OCC(=O)O + [CH2]C(F)(F)F | 408.9 |
| isopropyl | CC(C)COC(=O)NCC(F)(F)F | CC(C)COC([NH])=O + [CH2]C(F)(F)F | 406.4 |
| mercapto | O=C(NCC(F)(F)F)OCS | [NH]C(=O)OCS + [CH2]C(F)(F)F | 409.5 |
| tert-butyl | CC(C)(C)COC(=O)NCC(F)(F)F | CC(C)(C)COC([NH])=O + [CH2]C(F)(F)F | 406.5 |
| methyl | CCOC(=O)NCC(F)(F)F | CCOC([NH])=O + [CH2]C(F)(F)F | 406.8 |
| carbamoyl | NC(=O)COC(=O)NCC(F)(F)F | [NH]C(=O)OCC(N)=O + [CH2]C(F)(F)F | 407.8 |
| chloro | O=C(NCC(F)(F)F)OCCl | [NH]C(=O)OCCl + [CH2]C(F)(F)F | 409.8 |
| cyclopropyl | O=C(NCC(F)(F)F)OCC1CC1 | [NH]C(=O)OCC1CC1 + [CH2]C(F)(F)F | 408.2 |
| hydroxy | O=C(NCC(F)(F)F)OCO | [NH]C(=O)OCO + [CH2]C(F)(F)F | 411.1 |
| methylsulfonyl | CS(=O)(=O)COC(=O)NCC(F)(F)F | CS(=O)(=O)COC([NH])=O + [CH2]C(F)(F)F | 413.0 |
| bromo | O=C(NCC(F)(F)F)OCBr | [NH]C(=O)OCBr + [CH2]C(F)(F)F | 403.6 |
| trifluoromethyl | O=C(NCC(F)(F)F)OCC(F)(F)F | [NH]C(=O)OCC(F)(F)F + [CH2]C(F)(F)F | 411.1 |

**Deprotonation enthalpy**

| substituent | molecule | product | deprotonation enthalpy (kJ/mol) |
| --- | --- | --- | --- |
| aminomethyl | NCC(N)C(=O)OCC=O | NC[C-](N)C(=O)OCC=O | 1498.2 |
| dimethylamino | CN(C)C(N)C(=O)OCC=O | CN(C)[C-](N)C(=O)OCC=O | 1518.6 |
| methoxycarbonyl | COC(=O)C(N)C(=O)OCC=O | COC(=O)[C-](N)C(=O)OCC=O | 1430.1 |
| mercapto | NC(S)C(=O)OCC=O | N[C-](S)C(=O)OCC=O | 1488.4 |
| methylsulfonyl | CS(=O)(=O)C(N)C(=O)OCC=O | CS(=O)(=O)[C-](N)C(=O)OCC=O | 1420.8 |
| chloro | NC(Cl)C(=O)OCC=O | N[C-](Cl)C(=O)OCC=O | 1494.4 |
| nitro | NC(C(=O)OCC=O)[N+](=O)[O-] | N[C-](C(=O)OCC=O)[N+](=O)[O-] | 1395.7 |
| cyano | N#CC(N)C(=O)OCC=O | N#C[C-](N)C(=O)OCC=O | 1398.4 |
| hydroxymethyl | NC(CO)C(=O)OCC=O | N[C-](CO)C(=O)OCC=O | 1490.7 |
| fluoro | NC(F)C(=O)OCC=O | N[C-](F)C(=O)OCC=O | 1529.6 |
| benzyl | NC(Cc1ccccc1)C(=O)OCC=O | N[C-](Cc1ccccc1)C(=O)OCC=O | 1497.3 |
| methyl | CC(N)C(=O)OCC=O | C[C-](N)C(=O)OCC=O | 1515.7 |
| ethyl | CCC(N)C(=O)OCC=O | CC[C-](N)C(=O)OCC=O | 1512.2 |
| carboxy | NC(C(=O)O)C(=O)OCC=O | N[C-](C(=O)O)C(=O)OCC=O | 1404.9 |
| vinyl | C=CC(N)C(=O)OCC=O | C=C[C-](N)C(=O)OCC=O | 1442.7 |
| acetamido | CC(=O)NC(N)C(=O)OCC=O | CC(=O)N[C-](N)C(=O)OCC=O | 1486.1 |
| tert-butyl | CC(C)(C)C(N)C(=O)OCC=O | CC(C)(C)[C-](N)C(=O)OCC=O | 1516.0 |
| carbamoyl | NC(=O)C(N)C(=O)OCC=O | NC(=O)[C-](N)C(=O)OCC=O | 1433.6 |
| isopropyl | CC(C)C(N)C(=O)OCC=O | CC(C)[C-](N)C(=O)OCC=O | 1508.1 |
| ethynyl | C#CC(N)C(=O)OCC=O | C#C[C-](N)C(=O)OCC=O | 1439.3 |